# Conformers (calculated, gas phase, atoms numbered as in the SMILES, hydrogens last, ±0.004 eV)

## C[C@@H](CC(F)(F)F)[C@@H]1C[C@H](F)[C@@H](N)C[C@@H]1N(C)N

conformer	shape	ΔE (eV)
1	C1-C2-C3-C4 68°; C2-C3-C4-F5 -179°; C1-C2-C8-C9 -175°; C10-C12-N13-H30 -72°; C14-C15-N16-C17 179°; C2 on C8 axial; F11 on C10 axial; N13 on C12 axial; N16 on C15 equatorial	0.000
2	C1-C2-C3-C4 -53°; C2-C3-C4-F5 77°; C1-C2-C8-C9 -164°; C10-C12-N13-H30 -61°; C14-C15-N16-C17 52°; C2 on C8 axial; F11 on C10 axial; N13 on C12 axial; N16 on C15 equatorial	0.045
3	C1-C2-C3-C4 -56°; C2-C3-C4-F5 -165°; C1-C2-C8-C9 -56°; C10-C12-N13-H30 -57°; C14-C15-N16-C17 167°	0.047
4	C1-C2-C3-C4 53°; C2-C3-C4-F5 163°; C1-C2-C8-C9 -151°; C10-C12-N13-H30 176°; C14-C15-N16-C17 84°; C2 on C8 axial; F11 on C10 axial; N13 on C12 axial; N16 on C15 equatorial	0.080
5	C1-C2-C3-C4 -55°; C2-C3-C4-F5 75°; C1-C2-C8-C9 -46°; C10-C12-N13-H30 -62°; C14-C15-N16-C17 47°; C2 on C8 axial; F11 on C10 axial; N13 on C12 axial; N16 on C15 equatorial	0.084

## CCNC(=O)OCC(C)C

conformer	shape	ΔE (eV)
1	C1-C2-N3-C4 79°; C2-N3-C4-O5 10°; N3-C4-O6-C7 -175°; C4-O6-C7-C8 82°; O6-C7-C8-C9 58°	0.000
2	C1-C2-N3-C4 79°; C2-N3-C4-O5 8°; N3-C4-O6-C7 -180°; C4-O6-C7-C8 -84°; O6-C7-C8-C9 -58°	0.002
3	C1-C2-N3-C4 80°; C2-N3-C4-O5 8°; N3-C4-O6-C7 -178°; C4-O6-C7-C8 -179°; O6-C7-C8-C9 -175°	0.014
4	C1-C2-N3-C4 79°; C2-N3-C4-O5 9°; N3-C4-O6-C7 179°; C4-O6-C7-C8 -105°; O6-C7-C8-C9 62°	0.016
5	C1-C2-N3-C4 78°; C2-N3-C4-O5 11°; N3-C4-O6-C7 -175°; C4-O6-C7-C8 105°; O6-C7-C8-C9 -63°	0.017

## COc1ccc(CNC(=O)[C@@H](N)CCl)cc1

conformer	shape	ΔE (eV)
1	C1-O2-C3-C4 0°; C5-C6-C7-N8 118°; C6-C7-N8-C9 97°; C7-N8-C9-O10 6°; N8-C9-C11-N12 13°; hydrogen bond N8-H···N12 2.14 Å	0.000
2	C1-O2-C3-C4 180°; C5-C6-C7-N8 101°; C6-C7-N8-C9 88°; C7-N8-C9-O10 7°; N8-C9-C11-N12 -13°	0.009
3	C1-O2-C3-C4 179°; C5-C6-C7-N8 94°; C6-C7-N8-C9 86°; C7-N8-C9-O10 5°; N8-C9-C11-N12 22°	0.018
4	C1-O2-C3-C4 0°; C5-C6-C7-N8 78°; C6-C7-N8-C9 -88°; C7-N8-C9-O10 -6°; N8-C9-C11-N12 16°	0.019
5	C1-O2-C3-C4 0°; C5-C6-C7-N8 78°; C6-C7-N8-C9 -90°; C7-N8-C9-O10 -4°; N8-C9-C11-N12 -18°; hydrogen bond N8-H···N12 2.15 Å	0.020

## OB(O)OCCc1c(NCc2cccnc2)nnc2ncnnc12

conformer	shape	ΔE (eV)
1	H25-O1-B2-O3 -2°; O1-B2-O3-H26 180°; O1-B2-O4-C5 -2°; B2-O4-C5-C6 80°; O4-C5-C6-C7 -166°; hydrogen bond N9-H···O1 2.11 Å	0.000
2	H25-O1-B2-O3 -174°; O1-B2-O3-H26 -180°; O1-B2-O4-C5 -176°; B2-O4-C5-C6 177°; O4-C5-C6-C7 -57°; hydrogen bond O1-H···N15 1.87 Å	0.003
3	H25-O1-B2-O3 -1°; O1-B2-O3-H26 -7°; O1-B2-O4-C5 177°; B2-O4-C5-C6 85°; O4-C5-C6-C7 -165°; hydrogen bond N9-H···O3 2.15 Å	0.097
4	H25-O1-B2-O3 -180°; O1-B2-O3-H26 0°; O1-B2-O4-C5 0°; B2-O4-C5-C6 -176°; O4-C5-C6-C7 67°; hydrogen bond N9-H···O4 2.03 Å	0.101
5	H25-O1-B2-O3 179°; O1-B2-O3-H26 178°; O1-B2-O4-C5 -3°; B2-O4-C5-C6 -174°; O4-C5-C6-C7 63°; hydrogen bond N9-H···O4 2.14 Å	0.198

## C/C(C#N)=C/OC(F)(F)F

conformer	shape	ΔE (eV)
1	C2-C5-O6-C7 -179°; C5-O6-C7-F8 180°	0.000
2	C2-C5-O6-C7 0°; C5-O6-C7-F8 -61°	0.199

## C=CCC#CCOC

conformer	shape	ΔE (eV)
1	C1-C2-C3-C4 0°; C5-C6-O7-C8 67°	0.000
2	C1-C2-C3-C4 -124°; C5-C6-O7-C8 65°	0.031
3	C1-C2-C3-C4 125°; C5-C6-O7-C8 66°	0.034
4	C1-C2-C3-C4 124°; C5-C6-O7-C8 66°	0.037
5	C1-C2-C3-C4 0°; C5-C6-O7-C8 179°	0.047